# Calculated bond dissociation enthalpy by substituent (isolated molecules, 298.15 K, machine-learned potential, ±2 kJ/mol)

substituent	molecule	product	bond dissociation enthalpy (kJ/mol)
tert-butyl	C#CCNC(=O)CC(C)(C)C	C#CC[NH] + CC(C)(C)C[C]=O	401.4
methyl	C#CCNC(=O)CC	C#CC[NH] + CC[C]=O	401.8
H	C#CCNC(C)=O	C#CC[NH] + C[C]=O	402.7
ethyl	C#CCNC(=O)CCC	C#CC[NH] + CCC[C]=O	404.1
isopropyl	C#CCNC(=O)CC(C)C	C#CC[NH] + CC(C)C[C]=O	404.3
cyclopropyl	C#CCNC(=O)CC1CC1	C#CC[NH] + O=[C]CC1CC1	406.7
vinyl	C#CCNC(=O)CC=C	C#CC[NH] + C=CC[C]=O	407.1
amino	C#CCNC(=O)CN	C#CC[NH] + NC[C]=O	407.5
bromo	C#CCNC(=O)CBr	C#CC[NH] + O=[C]CBr	407.6
benzyl	C#CCNC(=O)CCc1ccccc1	C#CC[NH] + O=[C]CCc1ccccc1	408.5
4-cyanophenyl	C#CCNC(=O)Cc1ccc(C#N)cc1	C#CC[NH] + N#Cc1ccc(C[C]=O)cc1	409.1
mercapto	C#CCNC(=O)CS	C#CC[NH] + O=[C]CS	409.3
acetoxy	C#CCNC(=O)COC(C)=O	C#CC[NH] + CC(=O)OC[C]=O	409.6
dimethylamino	C#CCNC(=O)CN(C)C	C#CC[NH] + CN(C)C[C]=O	410.0
4-aminophenyl	C#CCNC(=O)Cc1ccc(N)cc1	C#CC[NH] + Nc1ccc(C[C]=O)cc1	410.2
trifluoromethyl	C#CCNC(=O)CC(F)(F)F	C#CC[NH] + O=[C]CC(F)(F)F	410.3
phenyl	C#CCNC(=O)Cc1ccccc1	C#CC[NH] + O=[C]Cc1ccccc1	410.4
aminomethyl	C#CCNC(=O)CCN	C#CC[NH] + NCC[C]=O	410.5
hydroxymethyl	C#CCNC(=O)CCO	C#CC[NH] + O=[C]CCO	411.1
methylthio	C#CCNC(=O)CSC	C#CC[NH] + CSC[C]=O	412.0
chloro	C#CCNC(=O)CCl	C#CC[NH] + O=[C]CCl	412.0
hydroxy	C#CCNC(=O)CO	C#CC[NH] + O=[C]CO	413.1
difluoromethyl	C#CCNC(=O)CC(F)F	C#CC[NH] + O=[C]CC(F)F	413.1
methoxy	C#CCNC(=O)COC	C#CC[NH] + COC[C]=O	413.3
acetyl	C#CCNC(=O)CC(C)=O	C#CC[NH] + CC(=O)C[C]=O	413.9
formyl	C#CCNC(=O)CC=O	C#CC[NH] + O=[C]CC=O	414.2
carbamoyl	C#CCNC(=O)CC(N)=O	C#CC[NH] + NC(=O)C[C]=O	415.9
nitro	C#CCNC(=O)C[N+](=O)[O-]	C#CC[NH] + O=[C]C[N+](=O)[O-]	415.9
ethynyl	C#CCNC(=O)CC#C	C#CC[NH] + C#CC[C]=O	416.7
methoxycarbonyl	C#CCNC(=O)CC(=O)OC	C#CC[NH] + COC(=O)C[C]=O	417.2
acetamido	C#CCNC(=O)CNC(C)=O	C#CC[NH] + CC(=O)NC[C]=O	417.3
carboxy	C#CCNC(=O)CC(=O)O	C#CC[NH] + O=[C]CC(=O)O	417.5
fluoro	C#CCNC(=O)CF	C#CC[NH] + O=[C]CF	418.0
peroxycarboxy	C#CCNC(=O)CC(=O)OO	C#CC[NH] + O=[C]CC(=O)OO	418.0
cyano	C#CCNC(=O)CC#N	C#CC[NH] + N#CC[C]=O	419.4
methylsulfonyl	C#CCNC(=O)CS(C)(=O)=O	C#CC[NH] + CS(=O)(=O)C[C]=O	425.9

substituent	molecule	product	bond dissociation enthalpy (kJ/mol)
bromo	COCC(O)CBr	COC[CH]CBr + [OH]	394.1
hydroxymethyl	COCC(O)CCO	COC[CH]CCO + [OH]	398.8
chloro	COCC(O)CCl	COC[CH]CCl + [OH]	402.7
mercapto	COCC(O)CS	COC[CH]CS + [OH]	402.9
tert-butyl	COCC(O)CC(C)(C)C	COC[CH]CC(C)(C)C + [OH]	403.1
trifluoromethyl	COCC(O)CC(F)(F)F	COC[CH]CC(F)(F)F + [OH]	403.2
nitro	COCC(O)C[N+](=O)[O-]	COC[CH]C[N+](=O)[O-] + [OH]	403.8
methylthio	COCC(O)CSC	COC[CH]CSC + [OH]	403.9
methylsulfonyl	COCC(O)CS(C)(=O)=O	COC[CH]CS(C)(=O)=O + [OH]	405.5
carbamoyl	COCC(O)CC(N)=O	COC[CH]CC(N)=O + [OH]	407.9
formyl	COCC(O)CC=O	COC[CH]CC=O + [OH]	408.6
phenyl	COCC(O)Cc1ccccc1	COC[CH]Cc1ccccc1 + [OH]	408.8
isopropyl	COCC(O)CC(C)C	COC[CH]CC(C)C + [OH]	409.0
cyclopropyl	COCC(O)CC1CC1	COC[CH]CC1CC1 + [OH]	409.1
fluoro	COCC(O)CF	COC[CH]CF + [OH]	409.3
dimethylamino	COCC(O)CN(C)C	COC[CH]CN(C)C + [OH]	409.4
acetoxy	COCC(O)COC(C)=O	COC[CH]COC(C)=O + [OH]	409.8
H	COCC(C)O	C[CH]COC + [OH]	409.9
ethyl	CCCC(O)COC	CCC[CH]COC + [OH]	410.1
aminomethyl	COCC(O)CCN	COC[CH]CCN + [OH]	410.3
vinyl	C=CCC(O)COC	C=CC[CH]COC + [OH]	410.4
methoxy	COCC(O)COC	COC[CH]COC + [OH]	410.8
methyl	CCC(O)COC	CC[CH]COC + [OH]	411.0
carboxy	COCC(O)CC(=O)O	COC[CH]CC(=O)O + [OH]	411.3
cyano	COCC(O)CC#N	COC[CH]CC#N + [OH]	412.0
hydroxy	COCC(O)CO	COC[CH]CO + [OH]	412.1
methoxycarbonyl	COCC(O)CC(=O)OC	COC[CH]CC(=O)OC + [OH]	412.5
ethynyl	C#CCC(O)COC	C#CC[CH]COC + [OH]	413.3
acetyl	COCC(O)CC(C)=O	COC[CH]CC(C)=O + [OH]	413.7
benzyl	COCC(O)CCc1ccccc1	COC[CH]CCc1ccccc1 + [OH]	414.0
amino	COCC(O)CN	COC[CH]CN + [OH]	415.0
acetamido	COCC(O)CNC(C)=O	COC[CH]CNC(C)=O + [OH]	415.5

substituent	molecule	product	bond dissociation enthalpy (kJ/mol)
bromo	O=CCCCCCBr	[CH2]CCC=O + [CH2]CBr	365.1
mercapto	O=CCCCCCS	[CH2]CCC=O + [CH2]CS	367.8
methylthio	CSCCCCCC=O	[CH2]CSC + [CH2]CCC=O	368.6
methyl	CCCCCCC=O	[CH2]CC + [CH2]CCC=O	369.3
tert-butyl	CC(C)(C)CCCCCC=O	[CH2]CC(C)(C)C + [CH2]CCC=O	369.7
dimethylamino	CN(C)CCCCCC=O	[CH2]CN(C)C + [CH2]CCC=O	370.0
H	CCCCCC=O	[CH2]C + [CH2]CCC=O	370.4
isopropyl	CC(C)CCCCCC=O	[CH2]CC(C)C + [CH2]CCC=O	370.7
methylsulfonyl	CS(=O)(=O)CCCCCC=O	[CH2]CS(C)(=O)=O + [CH2]CCC=O	371.0
aminomethyl	NCCCCCCC=O	[CH2]CCN + [CH2]CCC=O	371.4
ethyl	CCCCCCCC=O	[CH2]CCC + [CH2]CCC=O	371.7
carboxy	O=CCCCCCC(=O)O	[CH2]CCC=O + [CH2]CC(=O)O	371.8
amino	NCCCCCC=O	[CH2]CN + [CH2]CCC=O	372.3
cyclopropyl	O=CCCCCCC1CC1	[CH2]CCC=O + [CH2]CC1CC1	372.3
acetyl	CC(=O)CCCCCC=O	[CH2]CC(C)=O + [CH2]CCC=O	372.6
benzyl	O=CCCCCCCc1ccccc1	[CH2]CCC=O + [CH2]CCc1ccccc1	373.1
vinyl	C=CCCCCCC=O	[CH2]CC=C + [CH2]CCC=O	373.2
formyl	O=CCCCCCC=O	[CH2]CC=O + [CH2]CCC=O	373.5
chloro	O=CCCCCCCl	[CH2]CCC=O + [CH2]CCl	373.6
hydroxy	O=CCCCCCO	[CH2]CCC=O + [CH2]CO	373.8
methoxycarbonyl	COC(=O)CCCCCC=O	[CH2]CC(=O)OC + [CH2]CCC=O	373.9
methoxy	COCCCCCC=O	[CH2]COC + [CH2]CCC=O	374.9
hydroxymethyl	O=CCCCCCCO	[CH2]CCC=O + [CH2]CCO	375.2
phenyl	O=CCCCCCc1ccccc1	[CH2]CCC=O + [CH2]Cc1ccccc1	375.9
ethynyl	C#CCCCCCC=O	C#CC[CH2] + [CH2]CCC=O	377.2
fluoro	O=CCCCCCF	[CH2]CCC=O + [CH2]CF	377.2
trifluoromethyl	O=CCCCCCC(F)(F)F	[CH2]CCC=O + [CH2]CC(F)(F)F	377.2
acetoxy	CC(=O)OCCCCCC=O	[CH2]COC(C)=O + [CH2]CCC=O	377.3
cyano	N#CCCCCCC=O	[CH2]CC#N + [CH2]CCC=O	379.6
nitro	O=CCCCCC[N+](=O)[O-]	[CH2]CCC=O + [CH2]C[N+](=O)[O-]	380.8
carbamoyl	NC(=O)CCCCCC=O	[CH2]CC(N)=O + [CH2]CCC=O	382.1
acetamido	CC(=O)NCCCCCC=O	[CH2]CNC(C)=O + [CH2]CCC=O	382.3